# Bond dissociation enthalpies (computed, isolated molecules, 298.15 K, from a machine-learned potential, ±0.5 kcal/mol)

## COc1ncccc1C=O

{"bond": "C-O", "radicals_formed": "[CH3] (methyl radical) + [O]c1ncccc1C=O", "bond_dissociation_enthalpy_kcal_per_mol": 74.2}
{"bond": "C-H", "radicals_formed": "COc1ncccc1[C]=O + [H] (hydrogen atom)", "bond_dissociation_enthalpy_kcal_per_mol": 92.0}
{"bond": "C-H", "radicals_formed": "[CH2]Oc1ncccc1C=O + [H] (hydrogen atom)", "bond_dissociation_enthalpy_kcal_per_mol": 99.0}
{"bond": "C-C", "radicals_formed": "COc1[c]cccn1 + [CH]=O (formyl radical)", "bond_dissociation_enthalpy_kcal_per_mol": 99.9}
{"bond": "C-O", "radicals_formed": "C[O] (methoxy radical) + O=Cc1[c]nccc1", "bond_dissociation_enthalpy_kcal_per_mol": 104.4}
{"bond": "C-H", "radicals_formed": "COc1n[c]ccc1C=O + [H] (hydrogen atom)", "bond_dissociation_enthalpy_kcal_per_mol": 108.0}
{"bond": "C-H", "radicals_formed": "COc1ncc[c]c1C=O + [H] (hydrogen atom)", "bond_dissociation_enthalpy_kcal_per_mol": 114.7}
{"bond": "C-H", "radicals_formed": "COc1nc[c]cc1C=O + [H] (hydrogen atom)", "bond_dissociation_enthalpy_kcal_per_mol": 114.8}

## CC(C)(C)c1cnccc1Cl

{"bond": "C-C", "radicals_formed": "[CH3] (methyl radical) + C[C](C)c1cnccc1Cl", "bond_dissociation_enthalpy_kcal_per_mol": 76.8}
{"bond": "C-Cl", "radicals_formed": "CC(C)(C)c1[c]ccnc1 + [Cl] (chlorine atom)", "bond_dissociation_enthalpy_kcal_per_mol": 91.9}
{"bond": "C-C", "radicals_formed": "C[C](C)C (tert-butyl radical) + Clc1[c]cncc1", "bond_dissociation_enthalpy_kcal_per_mol": 97.9}
{"bond": "C-H", "radicals_formed": "[CH2]C(C)(C)c1cnccc1Cl + [H] (hydrogen atom)", "bond_dissociation_enthalpy_kcal_per_mol": 101.1}
{"bond": "C-H", "radicals_formed": "CC(C)(C)c1[c]nccc1Cl + [H] (hydrogen atom)", "bond_dissociation_enthalpy_kcal_per_mol": 105.0}
{"bond": "C-H", "radicals_formed": "CC(C)(C)c1cn[c]cc1Cl + [H] (hydrogen atom)", "bond_dissociation_enthalpy_kcal_per_mol": 107.9}
{"bond": "C-H", "radicals_formed": "CC(C)(C)c1cnc[c]c1Cl + [H] (hydrogen atom)", "bond_dissociation_enthalpy_kcal_per_mol": 114.2}

## CN(C)c1cccc(C(=O)OCS(C)(=O)=O)c1

{"bond": "C-S", "radicals_formed": "[CH2]OC(=O)c1cccc(N(C)C)c1 + C[S](=O)=O", "bond_dissociation_enthalpy_kcal_per_mol": 67.4}
{"bond": "C-N", "radicals_formed": "[CH3] (methyl radical) + C[N]c1cccc(C(=O)OCS(C)(=O)=O)c1", "bond_dissociation_enthalpy_kcal_per_mol": 71.4}
{"bond": "C-S", "radicals_formed": "CN(C)c1cccc(C(=O)OC[S](=O)=O)c1 + [CH3] (methyl radical)", "bond_dissociation_enthalpy_kcal_per_mol": 71.9}
{"bond": "C-O", "radicals_formed": "CN(C)c1cccc(C([O])=O)c1 + [CH2]S(C)(=O)=O", "bond_dissociation_enthalpy_kcal_per_mol": 87.8}
{"bond": "C-H", "radicals_formed": "[CH2]N(C)c1cccc(C(=O)OCS(C)(=O)=O)c1 + [H] (hydrogen atom)", "bond_dissociation_enthalpy_kcal_per_mol": 90.8}
{"bond": "C-N", "radicals_formed": "C[N]C + CS(=O)(=O)COC(=O)c1c[c]ccc1", "bond_dissociation_enthalpy_kcal_per_mol": 96.0}
{"bond": "C-H", "radicals_formed": "CN(C)c1cccc(C(=O)O[CH]S(C)(=O)=O)c1 + [H] (hydrogen atom)", "bond_dissociation_enthalpy_kcal_per_mol": 98.6}
{"bond": "C-O", "radicals_formed": "CN(C)c1cccc([C]=O)c1 + CS(=O)(=O)C[O]", "bond_dissociation_enthalpy_kcal_per_mol": 100.6}
{"bond": "C-H", "radicals_formed": "[CH2]S(=O)(=O)COC(=O)c1cccc(N(C)C)c1 + [H] (hydrogen atom)", "bond_dissociation_enthalpy_kcal_per_mol": 104.4}
{"bond": "C-C", "radicals_formed": "CN(C)c1c[c]ccc1 + CS(=O)(=O)CO[C]=O", "bond_dissociation_enthalpy_kcal_per_mol": 110.2}
{"bond": "C-H", "radicals_formed": "CN(C)c1[c]ccc(C(=O)OCS(C)(=O)=O)c1 + [H] (hydrogen atom)", "bond_dissociation_enthalpy_kcal_per_mol": 111.5}
{"bond": "C-H", "radicals_formed": "CN(C)c1[c]c(C(=O)OCS(C)(=O)=O)ccc1 + [H] (hydrogen atom)", "bond_dissociation_enthalpy_kcal_per_mol": 112.6}
{"bond": "C-H", "radicals_formed": "CN(C)c1c[c]cc(C(=O)OCS(C)(=O)=O)c1 + [H] (hydrogen atom)", "bond_dissociation_enthalpy_kcal_per_mol": 112.7}
{"bond": "C-H", "radicals_formed": "CN(C)c1cc[c]c(C(=O)OCS(C)(=O)=O)c1 + [H] (hydrogen atom)", "bond_dissociation_enthalpy_kcal_per_mol": 115.3}

## CCC1CC(=O)N(C(=O)O)C1

{"bond": "C-C", "radicals_formed": "[CH2]C (ethyl radical) + O=C(O)N1C[CH]CC1=O", "bond_dissociation_enthalpy_kcal_per_mol": 87.6}
{"bond": "C-C", "radicals_formed": "[CH3] (methyl radical) + [CH2]C1CC(=O)N(C(=O)O)C1", "bond_dissociation_enthalpy_kcal_per_mol": 90.6}
{"bond": "C-H", "radicals_formed": "CCC1[CH]C(=O)N(C(=O)O)C1 + [H] (hydrogen atom)", "bond_dissociation_enthalpy_kcal_per_mol": 94.5}
{"bond": "C-H", "radicals_formed": "CCC1[CH]N(C(=O)O)C(=O)C1 + [H] (hydrogen atom)", "bond_dissociation_enthalpy_kcal_per_mol": 96.0}
{"bond": "C-H", "radicals_formed": "CC[C]1CC(=O)N(C(=O)O)C1 + [H] (hydrogen atom)", "bond_dissociation_enthalpy_kcal_per_mol": 96.7}
{"bond": "C-H", "radicals_formed": "C[CH]C1CC(=O)N(C(=O)O)C1 + [H] (hydrogen atom)", "bond_dissociation_enthalpy_kcal_per_mol": 99.5}
{"bond": "C-H", "radicals_formed": "[CH2]CC1CC(=O)N(C(=O)O)C1 + [H] (hydrogen atom)", "bond_dissociation_enthalpy_kcal_per_mol": 101.6}
{"bond": "C-N", "radicals_formed": "CCC1C[N]C(=O)C1 + O=[C]O", "bond_dissociation_enthalpy_kcal_per_mol": 107.2}
{"bond": "C-O", "radicals_formed": "CCC1CC(=O)N([C]=O)C1 + [OH] (hydroxyl radical)", "bond_dissociation_enthalpy_kcal_per_mol": 114.0}
{"bond": "O-H", "radicals_formed": "CCC1CC(=O)N(C([O])=O)C1 + [H] (hydrogen atom)", "bond_dissociation_enthalpy_kcal_per_mol": 115.3}